**Calculated electron affinities of radicals (gas phase, 298.15 K, ±2 kJ/mol)**

{"radical": "Cc1ccc2ccc(C[NH])cc2n1", "anion": "Cc1ccc2ccc(C[NH-])cc2n1", "electron_affinity_kj_per_mol": 117.7}
{"radical": "Cc1ccc2ccc(C[O])cc2n1", "anion": "Cc1ccc2ccc(C[O-])cc2n1", "electron_affinity_kj_per_mol": 219.4}